## Reaction thermochemistry (calculated, gas phase, 298.15 K, ±3 kJ/mol)

reaction	heat of reaction (kJ/mol)	ΔG (kJ/mol)
CC(CC(=O)O)CS(C)(=O)=O + methane (C) = acetic acid (CC(=O)O) + CC(C)CS(C)(=O)=O	14	-1
CC(CC(=O)O)CS(C)(=O)=O + chlorine (ClCl) = CC(CS(C)(=O)=O)C(Cl)C(=O)O + hydrogen chloride (Cl)	-104	-104